**Geometry and vibrations of COC(=O)[C@H]1C[C@H](O)CCC1=O, C8H12O4, computed (isolated molecules, Å, at the energy minimum)**

24
COC(=O)[C@H]1C[C@H](O)CCC1=O
H -2.570 -0.761 1.203
H -1.588 1.191 2.391
H -0.770 -1.767 -0.382
H 0.438 1.004 -0.786
H -0.497 -0.980 -1.929
H 4.691 0.484 -0.062
C 3.996 -0.346 -0.101
O 1.843 -1.832 -0.287
C -2.097 -0.131 -0.786
C -1.383 1.041 1.334
H -3.421 0.690 0.704
H -2.893 1.461 -1.594
H 4.198 -0.980 -0.961
C -2.457 0.180 0.661
H -2.850 -0.802 -1.210
C 1.692 -0.638 -0.256
C -0.739 -0.799 -0.883
O 2.697 0.244 -0.212
O -2.022 1.061 -1.568
C 0.356 0.060 -0.245
H -1.346 2.014 0.838
O 0.690 0.149 2.134
C -0.025 0.400 1.192
H 4.056 -0.942 0.806

Vibrational wavenumbers, cm⁻¹: 50, 68, 102, 107, 157, 184, 196, 229, 274, 279, 327, 381, 395, 440, 490, 519, 618, 683, 723, 758, 804, 845, 872, 927, 962, 981, 1014, 1046, 1061, 1101, 1124, 1144, 1157, 1185, 1198, 1221, 1235, 1250, 1275, 1330, 1345, 1352, 1383, 1392, 1407, 1434, 1474, 1480, 1487, 1497, 1500, 1508, 1774, 1802, 3022, 3039, 3051, 3066, 3066, 3074, 3082, 3117, 3128, 3150, 3181, 3842
Zero-point energy: 522.6 kJ/mol
Entropy at 298.15 K (vibrations below 60 cm^-1 counted as 60): 451.6 J/(mol K)
Rotational constants (GHz): 1.764, 0.614, 0.536